# Computed geometry (isolated molecules, Å, at the energy minimum)

48
C18H26N2O2
C -0.8723 1.8005 -1.2021
C 3.3663 -1.0159 -4.0689
H 1.7533 0.7092 -1.2666
H 4.4524 -1.1196 -4.0760
C -3.1622 0.6642 1.7657
C 3.9859 -3.5510 -0.8164
H -3.9058 -0.3551 3.5154
N -2.0227 -1.4852 -0.2556
O 2.8939 -0.6452 -2.7881
C 3.4666 -3.2078 0.4256
H -4.6594 1.8335 2.7672
C -1.8715 0.7790 0.8988
H -4.0546 2.6118 1.3139
C 3.1116 -1.5193 -1.7671
H -2.5292 -1.1653 2.7761
C 2.7706 -2.0156 0.5658
H -1.0961 2.4115 -2.0779
H -2.4040 2.6532 0.0090
C 1.8317 0.0982 -0.3704
C -2.9516 -0.1899 3.0152
C 0.2463 2.4501 -0.3922
H -1.0560 2.3682 2.0911
H -0.4447 0.7802 2.5451
H -0.5646 -1.0374 0.9643
H 4.5320 -4.4756 -0.9408
H 1.2059 2.2923 1.5177
C 0.5642 1.6726 0.8838
H -0.0813 3.4482 -0.0876
N 1.3024 0.4170 0.7423
H 4.2242 -2.9997 -2.8698
H -3.4747 -1.7603 -1.3812
C -3.7635 2.0082 2.1708
H 1.1454 2.5970 -0.9924
H -2.9516 1.2619 -0.9199
C -0.7139 1.4096 1.6959
H -0.5649 0.8197 -1.5724
H -3.8913 0.1539 1.1335
O -3.2025 -1.0016 -0.8608
H 2.3547 -1.7186 1.5181
H 2.9095 -1.9494 -4.4008
H -2.2907 0.3040 3.7285
H 3.6025 -3.8626 1.2739
C 2.5827 -1.1583 -0.5166
C 3.8126 -2.7140 -1.9147
C -2.1213 1.6570 -0.3406
C -1.4633 -0.6332 0.5134
H -3.0767 2.5918 2.7851
H 3.0757 -0.2121 -4.7370
SMILES: COc1ccccc1/C=N/[C@H]1CCC[C@](/C=N\O)(C(C)C)C1

48
C18H26N2O2
H -3.6938 2.1275 -2.5826
H 0.6584 3.4372 -1.7333
C -1.2814 -1.8669 -1.9954
H 2.2420 1.9791 2.6273
H -2.1350 2.3051 -3.4155
C 2.4510 1.7718 -0.0217
N -0.0295 -2.0743 -1.9015
H -2.1436 -2.9417 0.3475
H 3.6934 -2.5719 0.7005
C 3.1297 -0.5193 0.4123
H 1.6330 -0.0845 -1.8144
H 0.0353 -1.7226 0.1850
O 0.7588 2.6103 -1.2568
H 0.0467 2.3191 1.2269
H 2.4754 -2.4906 -1.4423
H 3.7792 -0.1573 1.2101
C -0.1885 1.2868 1.4886
C -3.5376 0.6116 -0.2467
H 3.7044 -0.4360 -0.5157
C 1.8905 0.3945 0.2724
H 0.1484 0.4137 -1.0485
C 0.6754 -1.6368 -0.6977
H -0.8750 0.8957 0.7408
H -4.5308 0.3720 1.6326
C -2.5351 -1.9454 0.1882
H 2.2584 -2.1096 1.5858
C -2.6897 0.0248 -1.1818
C 1.9096 0.9519 2.7859
C 1.0518 -0.1656 -0.8912
H -3.9276 1.6057 -0.4006
C -2.6147 1.9922 -2.4941
H -3.6444 -1.9072 2.0286
H -1.7510 -2.1422 -2.9378
C 2.7765 -1.9850 0.6316
H 1.6093 -3.5396 -0.3314
C -2.1779 -1.2626 -0.9683
H 1.2974 0.9433 3.6875
C 1.9090 -2.5052 -0.5075
C -3.8762 -0.0908 0.9078
H 0.7790 -0.5743 1.8299
H -2.2364 2.5879 -1.6611
H -0.7126 1.2903 2.4450
H 2.7852 0.3347 2.9793
C 1.0821 0.4501 1.6031
O -2.2778 0.6282 -2.3274
N 2.0313 2.7812 -0.6815
H 3.4273 1.9812 0.4059
C -3.3798 -1.3661 1.1320
SMILES: COc1ccccc1/C=N\[C@H]1CCC[C@](/C=N\O)(C(C)C)C1

36
C8H18BFNO4PS2
C -1.0477 -0.3791 -0.5755
H -1.1536 -2.0537 -2.7783
C -0.4031 -1.5082 -3.3489
O -0.0003 -1.1895 4.9865
H 0.6439 1.4853 -5.8763
H -2.0823 -0.1242 -0.8223
C 1.0228 0.2614 3.0584
H -1.0272 -2.0567 2.6275
F 2.2668 -0.0390 3.5909
H -1.0499 2.2337 -1.7251
N 0.3120 1.1732 5.5392
P 0.7472 -0.7366 1.5101
H 0.9109 -0.0565 -1.3768
H 1.0148 1.3141 2.7661
C -0.0771 -2.2544 2.1342
H 1.1970 0.9440 5.9676
S -0.1532 0.0996 4.4046
B 0.5191 0.7245 -4.0544
H 0.7198 2.3052 -1.5931
C -0.4486 -0.0008 -3.0423
C -0.1726 1.7795 -1.2622
S -0.3200 1.9362 0.5461
H 0.5836 -2.7603 2.8354
C -0.1081 0.2870 -1.5786
H 0.2249 2.1370 5.2535
H -0.9609 -1.4666 -0.5945
H -1.4677 0.3514 -3.2350
O 1.8279 0.8949 -3.6943
H 0.5755 -1.9217 -3.0992
H 2.3930 1.2863 -4.3616
H -0.5912 -1.6997 -4.4052
O 0.0122 1.1010 -5.2668
C -0.7125 0.1736 0.8119
H -1.5573 0.1128 1.4950
O -1.3988 0.5592 3.8822
H -0.2393 -2.9128 1.2814
SMILES: C[C@H](B(O)O)[C@H]1CS[C@H]([P@](C)[C@H](F)S(N)(=O)=O)C1

36
C8H18BFNO4PS2
O 0.5613 4.9929 -1.0974
H 1.1089 -2.2764 -0.4530
H -1.4166 -2.3584 -1.2197
H 1.5631 -3.8448 1.3776
H 1.4442 -0.2973 1.2229
N 0.2613 4.1954 -3.3932
H 1.9640 2.2067 0.7993
C -0.5016 0.5106 0.7142
H -0.3028 3.6812 -4.0523
H 1.2533 4.0272 -3.4668
O -0.8225 -4.9191 0.8310
C -0.0702 2.4754 -1.2976
P -0.4835 2.3567 0.5106
H -1.5658 -5.4957 0.6394
H -2.7321 -2.4006 0.8929
H 1.8355 -2.3028 2.1943
O -1.7091 4.3756 -1.9382
F 1.2277 2.1107 -1.6452
C 0.7563 -0.3059 0.3773
C -0.8041 -1.4851 -1.0055
S -0.3047 4.1660 -1.8691
B -1.2195 -3.6244 0.9773
S -1.8719 -0.2016 -0.2810
H 1.2721 0.1310 -0.4767
C -0.1391 -2.5088 1.2872
H -0.3771 -1.1205 -1.9394
H -0.7663 0.3646 1.7636
H 1.3219 3.8361 1.0941
H 1.0950 2.5688 2.3078
C 1.1455 2.7722 1.2383
H -0.6220 -1.7950 1.9646
O -2.5491 -3.3443 0.8375
C 0.2957 -1.7243 0.0265
C 1.0940 -3.0774 1.9920
H 0.8281 -3.5383 2.9423
H -0.7699 1.8494 -1.8557
SMILES: C[C@H](B(O)O)[C@H]1CS[C@H]([P@@](C)[C@H](F)S(N)(=O)=O)C1

36
C8H18BFNO4PS2
O 0.1897 0.4541 2.5687
H -0.7149 -2.0343 2.7116
H -3.0386 1.0138 -1.5445
B -2.2277 -0.4860 -0.2295
O -1.7919 -0.8325 1.0243
P 2.5889 0.1468 0.2367
H -1.1382 2.3576 -2.0225
C 3.7196 -0.9888 -0.6564
H 4.4213 -1.4217 0.0525
H -2.6308 3.0356 -0.1649
H 0.6122 -1.3396 0.5406
C -2.2369 0.9951 -0.7993
F 2.2097 -2.3665 1.2170
O -2.7419 -1.4750 -1.0149
H 0.6314 -2.7380 3.4729
S 1.0494 -0.6805 2.7474
C -2.5721 2.0373 0.2718
H -0.1677 0.8889 -3.5348
C 1.4214 0.6008 -1.1277
H -1.8204 2.0760 1.0623
H 4.2810 -0.3858 -1.3699
C -0.9494 1.3863 -1.5573
H -3.5305 1.8239 0.7449
H -1.4212 -0.0983 1.5301
H 2.0414 1.1371 -1.8526
S 0.6062 -0.7677 -1.9971
C -0.6108 0.3872 -2.6751
C 1.5386 -1.1644 1.0920
N 0.1098 -1.8940 3.2838
H 0.6412 2.5347 -0.5618
O 2.1965 -0.6229 3.5818
C 0.2840 1.5070 -0.6299
H 3.2024 -1.7849 -1.1874
H 0.0176 1.2141 0.3840
H -1.4794 -0.1803 -3.0041
H -2.6898 -2.3353 -0.5926
SMILES: C[C@H](B(O)O)[C@@H]1CS[C@H]([P@](C)[C@@H](F)S(N)(=O)=O)C1

10
C3H5BrO
C 0.0482 0.7997 -0.1933
C 0.2995 -0.0054 1.0876
H 1.2176 0.1947 1.6321
H -0.5486 -0.0604 1.7681
H 0.4781 -0.8251 -1.7415
H 0.9240 1.3418 -0.5403
O 0.4133 -1.2255 0.3053
Br -1.9321 -1.0720 -1.2507
C -0.0678 -0.5777 -0.8387
H -0.8323 1.4298 -0.2286
SMILES: Br[C@H]1CCO1